Electron affinities of radicals (calculated, gas phase, 298.15 K, ±2 kJ/mol)

radical: anion; electron affinity (kJ/mol)
- Cc1ccc(C2CCC([NH])CC2)cc1: Cc1ccc(C2CCC([NH-])CC2)cc1; 95
- [CH2]S(=O)(=O)N1CCC(C(F)(F)F)C1: [CH2-]S(=O)(=O)N1CCC(C(F)(F)F)C1; 237